**Computed torsional energies of COCCBr (isolated molecules, the rest relaxed at each angle, atoms numbered as in the SMILES, hydrogens last, ±0.004 eV)**

C1-O2-C3-C4 angle (degrees)  energy (eV)
0                            0.294
60                           0.067
120                          0.082
180                          0.000
240                          0.082
300                          0.067